Calculated geometry (isolated molecules, Å, at the energy minimum)

COC(=O)N1CC[C@H](C=O)C1, C7H11NO3

22
COC(=O)N1CC[C@H](C=O)C1
O 2.206 -1.171 -2.188
H 2.286 -0.179 1.523
H -3.431 1.878 -0.784
H -2.706 3.391 -0.175
H -0.647 -2.047 -0.101
C 1.592 -1.847 -1.400
C -1.491 0.450 0.250
O -2.480 -0.230 0.432
O -1.518 1.780 0.015
C -2.837 2.330 0.005
H -3.327 2.161 0.960
H 3.019 -0.004 -0.082
H 1.038 -2.741 -1.740
H 0.969 1.653 0.731
C 0.030 -1.430 0.490
H 1.970 -2.402 0.600
C 2.095 -0.209 0.451
C 0.987 0.779 0.084
H -0.115 -1.689 1.541
H 1.085 1.114 -0.948
N -0.226 -0.019 0.254
C 1.499 -1.564 0.082

Rotational constants (GHz): 2.347, 0.641, 0.610

COC(=O)N1CC[C@H](S(C)(=O)=O)C1, C7H13NO4S

26
COC(=O)N1CC[C@H](S(C)(=O)=O)C1
S -1.142 -0.850 -1.945
C 1.462 0.368 1.380
H -0.814 -1.258 1.213
H -2.480 1.237 0.702
H 3.126 0.389 3.409
C -0.393 -0.299 -3.448
H -0.295 -1.192 -4.062
H -1.784 1.359 -1.578
H -2.832 -0.410 0.173
H 2.487 -1.168 4.006
H 0.930 0.800 -1.097
C 0.100 1.121 -0.469
O 2.480 0.823 0.905
H 0.587 0.122 -3.244
C -0.963 -0.182 1.301
H 0.119 2.211 -0.424
H -1.049 0.419 -3.931
O -2.477 -1.274 -2.255
C -1.266 0.633 -0.954
O -0.236 -1.756 -1.297
H -1.196 0.059 2.335
H 3.355 -1.081 2.448
O 1.409 -0.360 2.513
C -2.036 0.312 0.335
N 0.226 0.540 0.857
C 2.684 -0.563 3.128

Rotational constants (GHz): 1.530, 0.415, 0.393